# Calculated proton affinities (isolated molecules, 298.15 K, ±0.5 kcal/mol)

## CN(C)N1CCN=N1

ion formed,atom,proton affinity (kcal/mol)
C[NH+](C)N1CCN=N1,N,217.1

## COC(=O)N1CCN=N1

ion formed,atom,proton affinity (kcal/mol)
COC(=[OH+])N1CCN=N1,O,206.7
C[OH+]C(=O)N1CCN=N1,O,183.2